## Bond lengths and angles, computed (gas phase, atoms numbered as in the SMILES, hydrogens last)

### N#CC[C@H](O)C(=O)CCCl

{"bond": "N1#C2", "length_angstrom": 1.156}
{"bond": "C2-C3", "length_angstrom": 1.460}
{"bond": "C3-C4", "length_angstrom": 1.544}
{"bond": "C4-O5", "length_angstrom": 1.395}
{"bond": "C4-C6", "length_angstrom": 1.523}
{"bond": "C6=O7", "length_angstrom": 1.212}
{"bond": "C6-C8", "length_angstrom": 1.511}
{"bond": "C8-C9", "length_angstrom": 1.513}
{"bond": "C9-Cl10", "length_angstrom": 1.789}

{"angle": "N1-C2-C3", "value_degrees": 177.7}
{"angle": "C2-C3-C4", "value_degrees": 113.5}
{"angle": "C3-C4-O5", "value_degrees": 108.3}
{"angle": "C3-C4-C6", "value_degrees": 111.6}
{"angle": "O5-C4-C6", "value_degrees": 109.7}
{"angle": "C4-C6-O7", "value_degrees": 118.6}
{"angle": "C4-C6-C8", "value_degrees": 119.9}
{"angle": "O7-C6-C8", "value_degrees": 121.5}
{"angle": "C6-C8-C9", "value_degrees": 111.3}
{"angle": "C8-C9-Cl10", "value_degrees": 110.0}

### N#CC[C@H](O)C(=O)C[N+](=O)[O-]

{"bond": "N1#C2", "length_angstrom": 1.156}
{"bond": "C2-C3", "length_angstrom": 1.464}
{"bond": "C3-C4", "length_angstrom": 1.529}
{"bond": "C4-O5", "length_angstrom": 1.401}
{"bond": "C4-C6", "length_angstrom": 1.529}
{"bond": "C6=O7", "length_angstrom": 1.205}
{"bond": "C6-C8", "length_angstrom": 1.526}
{"bond": "C8-N9", "length_angstrom": 1.495}
{"bond": "N9=O10", "length_angstrom": 1.231}
{"bond": "N9-O11", "length_angstrom": 1.210}

{"angle": "N1-C2-C3", "value_degrees": 175.9}
{"angle": "C2-C3-C4", "value_degrees": 110.4}
{"angle": "C3-C4-O5", "value_degrees": 107.1}
{"angle": "C3-C4-C6", "value_degrees": 108.5}
{"angle": "O5-C4-C6", "value_degrees": 113.8}
{"angle": "C4-C6-O7", "value_degrees": 120.8}
{"angle": "C4-C6-C8", "value_degrees": 118.7}
{"angle": "O7-C6-C8", "value_degrees": 120.5}
{"angle": "C6-C8-N9", "value_degrees": 109.3}
{"angle": "C8-N9-O10", "value_degrees": 117.0}
{"angle": "C8-N9-O11", "value_degrees": 117.9}
{"angle": "O10-N9-O11", "value_degrees": 125.1}